**Computed proton affinities (isolated molecules, 298.15 K, ±3 kJ/mol)**

CS(=O)(=O)C1CCC(CC#N)C1=O

| ion formed | atom | proton affinity (kJ/mol) |
| --- | --- | --- |
| CS(=O)(=[OH+])C1CCC(CC#N)C1=O | O | 836.0 |
| CS(=O)(=O)C1CCC(CC#[NH+])C1=O | N | 819.5 |
| CS(=O)(=O)C1CCC(CC#N)C1=[OH+] | O | 817.3 |

O=C(O)C1(Oc2cccc(Cl)n2)CCCC2COCCC21

| ion formed | atom | proton affinity (kJ/mol) |
| --- | --- | --- |
| O=C(O)C1(Oc2cccc(Cl)[nH+]2)CCCC2COCCC21 | N | 934.8 |
| O=C(O)C1(Oc2cccc(Cl)n2)CCCC2C[OH+]CCC21 | O | 863.3 |
| O=C(O)C1([OH+]c2cccc(Cl)n2)CCCC2COCCC21 | O | 816.1 |